## Electron affinities of radicals, computed (isolated molecules, 298.15 K, from a machine-learned potential, ±2 kJ/mol)

radical: anion | electron affinity (kJ/mol)
- C=CC1[CH]C(=O)NC1: C=CC1[CH-]C(=O)NC1 | 159
- COC[N]CF: COC[N-]CF | 186
- CCOC(=O)[C](O)C(C)=O: CCOC(=O)[C-](O)C(C)=O | 209
- [CH2]C(=O)C(O)C(=O)OCC: [CH2-]C(=O)C(O)C(=O)OCC | 247
- C=CC1C[N]C(=O)C1: C=CC1C[N-]C(=O)C1 | 260
- CCOC(=O)C([O])C(C)=O: CCOC(=O)C([O-])C(C)=O | 264